# Tautomers (computed, isolated molecules, 298.15 K, from a machine-learned potential, ±2 kJ/mol)

| tautomer A | tautomer B | ΔH (A to B) (kJ/mol) | ΔG (A to B) (kJ/mol) |
| --- | --- | --- | --- |
| C=C(O)C1CCCC(C(=O)OC)O1 | COC(=O)C1CCCC(C(C)=O)O1 | -46 | -46 |
| COC(O)=C1CCCC(=C(C)O)O1 | COC(=O)C1CCCC(C(C)=O)O1 | -147 | -144 |
| COC(O)=C1CCCC(C(C)=O)O1 | COC(=O)C1CCCC(C(C)=O)O1 | -103 | -100 |
| COC(=O)C1CCCC(=C(C)O)O1 | COC(=O)C1CCCC(C(C)=O)O1 | -31 | -33 |